Reaction enthalpies from bond strengths (calculated, isolated molecules, 298.15 K, bond dissociation enthalpies in kJ/mol, machine-learned potential, ±3 kJ/mol)

COC(=O)c1cc(C)cc(SC)c1 + chlorine (ClCl) -> COC(=O)c1cc(C)cc(SCCl)c1 + hydrogen chloride (Cl): ΔH -109.2 kJ/mol
  broken: C-H in COC(=O)c1cc(C)cc(SC)c1 394.8, Cl-Cl in chlorine (ClCl) 242.0
  formed: C-Cl in COC(=O)c1cc(C)cc(SCCl)c1 314.9, H-Cl in hydrogen chloride (Cl) 431.1